**Electron affinities of radicals, calculated (gas phase, 298.15 K, ±0.4 kcal/mol)**

{"radical": "CCc1ccc(C[O])o1", "anion": "CCc1ccc(C[O-])o1", "electron_affinity_kcal_per_mol": 48.7}
{"radical": "[C]#CC1C=C1", "anion": "[C-]#CC1C=C1", "electron_affinity_kcal_per_mol": 64.1}